Electron affinities of radicals, computed (isolated molecules, 298.15 K, ±0.5 kcal/mol)

radical,anion,electron affinity (kcal/mol)
C=NOC(=O)[CH]C1CC1,C=NOC(=O)[CH-]C1CC1,39.4
[CH2]C(=O)CN=CCO,[CH2-]C(=O)CN=CCO,55.3
CC(=O)[CH]N=CCO,CC(=O)[CH-]N=CCO,48.2
CC(=O)CN=CC[O],CC(=O)CN=CC[O-],58.3
C=COC(=O)[CH]C(C)=O,C=COC(=O)[CH-]C(C)=O,70.7
[CH2]C(=O)CC(=O)OC=C,C=COC(=O)CC([CH2-])=O,51.3